## Deprotonation enthalpies of CC(CN(C)C)C1CCC(C=O)C1 (computed, gas phase, 298.15 K, ±0.6 kcal/mol)

ion formed                 atom  deprotonation enthalpy (kcal/mol)
CC(CN(C)C)C1CC[C-](C=O)C1  C     365.0